Computed reaction thermochemistry (gas phase, 298.15 K, ±0.6 kcal/mol)

reaction: type; heat of reaction (kcal/mol); Gibbs energy of reaction (kcal/mol)
c1[nH]nc2c1CCC2 + O[N+](=O)[O-] ⇌ O=[N+]([O-])c1[nH]nc2c1CCC2 + O: nitration of the aromatic ring with nitric acid; -28.3; -27.0
c1[nH]nc2c1CCC2 + ClCl ⇌ Clc1[nH]nc2c1CCC2 + Cl: chlorination of the aromatic ring; -26.9; -26.6
c1[nH]nc2c1CCS2 + ClCl ⇌ ClC1Cc2c[nH]nc2S1 + Cl: chlorination of a saturated carbon; -28.8; -28.2
c1[nH]nc2c1CCS2 + ClCl ⇌ Clc1[nH]nc2c1CCS2 + Cl: chlorination of the aromatic ring; -26.7; -26.4
c1cc2c([nH]1)CCN2 + O[N+](=O)[O-] ⇌ O=[N+]([O-])c1cc2c([nH]1)CCN2 + O: nitration of the aromatic ring with nitric acid; -33.4; -31.9
c1cc2c([nH]1)CCN2 + O[N+](=O)[O-] ⇌ O=[N+]([O-])c1c[nH]c2c1NCC2 + O: nitration of the aromatic ring with nitric acid; -32.8; -31.4
c1cc2c([nH]1)CCS2 + ClCl ⇌ ClC1Cc2[nH]ccc2S1 + Cl: chlorination of a saturated carbon; -29.1; -28.6
c1cc2c([nH]1)CCS2 + OO ⇌ O=S1CCc2[nH]ccc21 + O: oxidation of the sulfur atom with hydrogen peroxide; -52.7; -51.4
c1cc2c(cn1)CC2 + ClCl ⇌ Clc1cncc2c1CC2 + Cl: chlorination of the aromatic ring; -29.2; -28.8
c1cc2c(cn1)CC2 + ClCl ⇌ Clc1cc2c(cn1)CC2 + Cl: chlorination of the aromatic ring; -31.0; -30.5
c1cc2c(cn1)CCC2 + ClCl ⇌ Clc1cncc2c1CCC2 + Cl: chlorination of the aromatic ring; -29.7; -29.2
c1cc2c(cn1)CCC2 + O[N+](=O)[O-] ⇌ O=[N+]([O-])c1nccc2c1CCC2 + O: nitration of the aromatic ring with nitric acid; -29.7; -28.3